**Interaction energies (computed, isolated molecules, molecules kept rigid in the shapes that they have in contact, zero with the same shapes far apart, from a machine-learned potential, ±0.1 kcal/mol)**

**C/C(C#N)=C/F and hydrogen fluoride (F), N···H**

distance (Å)	interaction energy (kcal/mol)
1.42	-2.4
1.62	-7.6
1.82	-8.7
2.02	-8.1
2.22	-7.1
2.52	-5.4
2.82	-4.1
3.32	-2.7
3.82	-1.8
4.82	-1.0
5.82	-0.6
7.82	-0.3

**CS(=O)(=O)O and N-methylacetamide (CNC(C)=O), S···C**

distance (Å)	interaction energy (kcal/mol)
3.39	-3.9
3.59	-7.5
3.79	-8.3
3.99	-7.8
4.19	-6.9
4.49	-5.4
4.79	-4.2
5.29	-2.7
5.79	-1.9
6.79	-1.0
7.79	-0.6
9.79	-0.3

**N#C[C@@H](O)C[SiH3] and fluoroform (FC(F)F), N···C**

distance (Å)	interaction energy (kcal/mol)
2.86	-2.8
3.06	-4.9
3.26	-5.4
3.46	-5.1
3.66	-4.5
3.96	-3.5
4.26	-2.6
4.76	-1.6
5.26	-1.0
6.26	-0.4
7.26	-0.2
9.26	-0.1